Computed electron affinities of radicals (isolated molecules, 298.15 K, ±0.02 eV)

{"radical": "COC(=N)[CH]C(N)=O", "anion": "COC(=N)[CH-]C(N)=O", "electron_affinity_ev": 2.306}
{"radical": "COC(=N)CC([NH])=O", "anion": "COC(=N)CC([NH-])=O", "electron_affinity_ev": 3.288}
{"radical": "[O]B(O)CO[SiH3]", "anion": "[O-]B(O)CO[SiH3]", "electron_affinity_ev": 3.143}
{"radical": "[O]N=CB(O)O", "anion": "[O-]N=CB(O)O", "electron_affinity_ev": 2.265}
{"radical": "[O]B(O)C=NO", "anion": "[O-]B(O)C=NO", "electron_affinity_ev": 3.956}
{"radical": "[NH]C1CC1C(F)(F)F", "anion": "[NH-]C1CC1C(F)(F)F", "electron_affinity_ev": 1.218}
{"radical": "[O]B(O)C1COCN1", "anion": "[O-]B(O)C1COCN1", "electron_affinity_ev": 3.083}
{"radical": "OB(O)C1COC[N]1", "anion": "OB(O)C1COC[N-]1", "electron_affinity_ev": 1.474}
{"radical": "[NH]C(=O)CC1CC1", "anion": "[NH-]C(=O)CC1CC1", "electron_affinity_ev": 2.842}
{"radical": "NC(=O)[CH]C1CC1", "anion": "NC(=O)[CH-]C1CC1", "electron_affinity_ev": 1.335}
{"radical": "O=S(=O)([CH]F)NCCO", "anion": "O=S(=O)([CH-]F)NCCO", "electron_affinity_ev": 2.261}
{"radical": "O=S(=O)(CF)[N]CCO", "anion": "O=S(=O)(CF)[N-]CCO", "electron_affinity_ev": 3.529}
{"radical": "[C]#CCOC=CCF", "anion": "[C-]#CCOC=CCF", "electron_affinity_ev": 3.473}
{"radical": "[NH]C(=O)CC(=O)CC=O", "anion": "[NH-]C(=O)CC(=O)CC=O", "electron_affinity_ev": 3.523}
{"radical": "NC(=O)[CH]C(=O)CC=O", "anion": "NC(=O)[CH-]C(=O)CC=O", "electron_affinity_ev": 3.224}
{"radical": "NC(=O)CC(=O)[CH]C=O", "anion": "NC(=O)CC(=O)[CH-]C=O", "electron_affinity_ev": 3.453}
{"radical": "[CH2]C(=O)CC(F)Cl", "anion": "[CH2-]C(=O)CC(F)Cl", "electron_affinity_ev": 2.320}